## Enthalpies of isomers, calculated (gas phase, 298.15 K)

### C4H6FNO (±0.7 kJ/mol)

| isomer | relative enthalpy (kJ/mol) |
| --- | --- |
| CC(=O)C/N=C\F | 0 |
| CC(=O)C/N=C/F | 3 |

### C6H7NO3 (±0.8 kJ/mol)

| isomer | relative enthalpy (kJ/mol) |
| --- | --- |
| N#C[C@H]1CO[C@H](C(=O)O)C1 | 0 |
| N#C[C@H]1CO[C@@H](C(=O)O)C1 | 2 |

### C8H18FNSSi (±2 kJ/mol)

| isomer | relative enthalpy (kJ/mol) |
| --- | --- |
| C[Si](C)(C)NC[C@H]1SCC[C@@H]1F | 0 |
| C[Si](C)(C)[C@]1(F)CCN[C@H](S)C1 | 75 |